# Enthalpies of homolysis (calculated, isolated molecules, 298.15 K, some bonds left out, ±2 kJ/mol)

## COc1nc(C(N)=O)cs1

{"bond": "C-H", "radicals_formed": "COc1nc(C(N)=O)[c]s1 + [H] (hydrogen atom)", "enthalpy_of_homolysis_kj_per_mol": 504.7}
{"bond": "N-H", "radicals_formed": "COc1nc(C([NH])=O)cs1 + [H] (hydrogen atom)", "enthalpy_of_homolysis_kj_per_mol": 482.1}
{"bond": "C-C", "radicals_formed": "COc1n[c]cs1 + N[C]=O", "enthalpy_of_homolysis_kj_per_mol": 443.7}
{"bond": "C-O", "radicals_formed": "C[O] (methoxy radical) + NC(=O)c1cs[c]n1", "enthalpy_of_homolysis_kj_per_mol": 438.3}
{"bond": "C-N", "radicals_formed": "COc1nc([C]=O)cs1 + [NH2] (amino radical)", "enthalpy_of_homolysis_kj_per_mol": 430.5}
{"bond": "C-H", "radicals_formed": "[CH2]Oc1nc(C(N)=O)cs1 + [H] (hydrogen atom)", "enthalpy_of_homolysis_kj_per_mol": 417.3}
{"bond": "C-O", "radicals_formed": "[CH3] (methyl radical) + NC(=O)c1csc([O])n1", "enthalpy_of_homolysis_kj_per_mol": 245.1}

## O=C(O)c1cccc(C=CCBr)c1

{"bond": "C-C", "radicals_formed": "O=C(O)c1c[c]ccc1 + [CH]=CCBr", "enthalpy_of_homolysis_kj_per_mol": 492.5}
{"bond": "C-H", "radicals_formed": "O=C(O)c1[c]ccc(C=CCBr)c1 + [H] (hydrogen atom)", "enthalpy_of_homolysis_kj_per_mol": 478.1}
{"bond": "C-H", "radicals_formed": "O=C(O)c1[c]c(C=CCBr)ccc1 + [H] (hydrogen atom)", "enthalpy_of_homolysis_kj_per_mol": 477.9}
{"bond": "C-H", "radicals_formed": "O=C(O)c1c[c]cc(C=CCBr)c1 + [H] (hydrogen atom)", "enthalpy_of_homolysis_kj_per_mol": 473.1}
{"bond": "C-H", "radicals_formed": "O=C(O)c1cc[c]c(C=CCBr)c1 + [H] (hydrogen atom)", "enthalpy_of_homolysis_kj_per_mol": 469.9}
{"bond": "C-O", "radicals_formed": "O=[C]c1cccc(C=CCBr)c1 + [OH] (hydroxyl radical)", "enthalpy_of_homolysis_kj_per_mol": 459.1}
{"bond": "O-H", "radicals_formed": "[O]C(=O)c1cccc(C=CCBr)c1 + [H] (hydrogen atom)", "enthalpy_of_homolysis_kj_per_mol": 458.9}
{"bond": "C-H", "radicals_formed": "O=C(O)c1cccc(C=[C]CBr)c1 + [H] (hydrogen atom)", "enthalpy_of_homolysis_kj_per_mol": 448.9}
{"bond": "C-C", "radicals_formed": "O=[C]O + BrCC=Cc1c[c]ccc1", "enthalpy_of_homolysis_kj_per_mol": 446.6}
{"bond": "C-H", "radicals_formed": "O=C(O)c1cccc([C]=CCBr)c1 + [H] (hydrogen atom)", "enthalpy_of_homolysis_kj_per_mol": 439.3}
{"bond": "C-C", "radicals_formed": "[CH]=Cc1cccc(C(=O)O)c1 + [CH2]Br", "enthalpy_of_homolysis_kj_per_mol": 422.8}
{"bond": "C-H", "radicals_formed": "O=C(O)c1cccc(C=C[CH]Br)c1 + [H] (hydrogen atom)", "enthalpy_of_homolysis_kj_per_mol": 342.0}
{"bond": "C-Br", "radicals_formed": "[CH2]C=Cc1cccc(C(=O)O)c1 + [Br] (bromine atom)", "enthalpy_of_homolysis_kj_per_mol": 217.4}

## COC(O)(CS)CC(=O)O

{"bond": "C-O", "radicals_formed": "COC(O)(CS)C[C]=O + [OH] (hydroxyl radical)", "enthalpy_of_homolysis_kj_per_mol": 461.6}
{"bond": "O-H", "radicals_formed": "COC([O])(CS)CC(=O)O + [H] (hydrogen atom)", "enthalpy_of_homolysis_kj_per_mol": 459.6}
{"bond": "O-H", "radicals_formed": "COC(O)(CS)CC([O])=O + [H] (hydrogen atom)", "enthalpy_of_homolysis_kj_per_mol": 458.4}
{"bond": "C-O", "radicals_formed": "CO[C](CS)CC(=O)O + [OH] (hydroxyl radical)", "enthalpy_of_homolysis_kj_per_mol": 418.3}
{"bond": "C-H", "radicals_formed": "COC(O)([CH]C(=O)O)CS + [H] (hydrogen atom)", "enthalpy_of_homolysis_kj_per_mol": 405.7}
{"bond": "C-H", "radicals_formed": "[CH2]OC(O)(CS)CC(=O)O + [H] (hydrogen atom)", "enthalpy_of_homolysis_kj_per_mol": 404.6}
{"bond": "C-C", "radicals_formed": "[CH2]C(O)(CS)OC + O=[C]O", "enthalpy_of_homolysis_kj_per_mol": 387.7}
{"bond": "C-H", "radicals_formed": "COC(O)([CH]S)CC(=O)O + [H] (hydrogen atom)", "enthalpy_of_homolysis_kj_per_mol": 387.6}
{"bond": "C-O", "radicals_formed": "C[O] (methoxy radical) + O=C(O)C[C](O)CS", "enthalpy_of_homolysis_kj_per_mol": 371.1}
{"bond": "S-H", "radicals_formed": "COC(O)(C[S])CC(=O)O + [H] (hydrogen atom)", "enthalpy_of_homolysis_kj_per_mol": 365.8}
{"bond": "C-O", "radicals_formed": "[CH3] (methyl radical) + [O]C(O)(CS)CC(=O)O", "enthalpy_of_homolysis_kj_per_mol": 361.7}
{"bond": "C-C", "radicals_formed": "CO[C](O)CS + [CH2]C(=O)O", "enthalpy_of_homolysis_kj_per_mol": 350.0}
{"bond": "C-C", "radicals_formed": "CO[C](O)CC(=O)O + [CH2]S", "enthalpy_of_homolysis_kj_per_mol": 346.5}
{"bond": "C-S", "radicals_formed": "[CH2]C(O)(CC(=O)O)OC + [SH] (sulfanyl radical)", "enthalpy_of_homolysis_kj_per_mol": 316.0}

## NCCC(=O)Nc1cccc(C=O)c1

{"bond": "C-H", "radicals_formed": "NCCC(=O)Nc1[c]c(C=O)ccc1 + [H] (hydrogen atom)", "enthalpy_of_homolysis_kj_per_mol": 475.6}
{"bond": "C-H", "radicals_formed": "NCCC(=O)Nc1cc[c]c(C=O)c1 + [H] (hydrogen atom)", "enthalpy_of_homolysis_kj_per_mol": 475.5}
{"bond": "C-H", "radicals_formed": "NCCC(=O)Nc1[c]ccc(C=O)c1 + [H] (hydrogen atom)", "enthalpy_of_homolysis_kj_per_mol": 472.2}
{"bond": "C-N", "radicals_formed": "[NH]C(=O)CCN + O=Cc1c[c]ccc1", "enthalpy_of_homolysis_kj_per_mol": 471.6}
{"bond": "C-H", "radicals_formed": "NCCC(=O)Nc1c[c]cc(C=O)c1 + [H] (hydrogen atom)", "enthalpy_of_homolysis_kj_per_mol": 470.3}
{"bond": "N-H", "radicals_formed": "[NH]CCC(=O)Nc1cccc(C=O)c1 + [H] (hydrogen atom)", "enthalpy_of_homolysis_kj_per_mol": 420.8}
{"bond": "N-H", "radicals_formed": "NCCC(=O)[N]c1cccc(C=O)c1 + [H] (hydrogen atom)", "enthalpy_of_homolysis_kj_per_mol": 417.5}
{"bond": "C-C", "radicals_formed": "NCCC(=O)Nc1c[c]ccc1 + [CH]=O (formyl radical)", "enthalpy_of_homolysis_kj_per_mol": 415.5}
{"bond": "C-H", "radicals_formed": "NC[CH]C(=O)Nc1cccc(C=O)c1 + [H] (hydrogen atom)", "enthalpy_of_homolysis_kj_per_mol": 400.5}
{"bond": "C-H", "radicals_formed": "N[CH]CC(=O)Nc1cccc(C=O)c1 + [H] (hydrogen atom)", "enthalpy_of_homolysis_kj_per_mol": 386.6}
{"bond": "C-C", "radicals_formed": "[CH2]CN + O=[C]Nc1cccc(C=O)c1", "enthalpy_of_homolysis_kj_per_mol": 383.1}
{"bond": "C-H", "radicals_formed": "NCCC(=O)Nc1cccc([C]=O)c1 + [H] (hydrogen atom)", "enthalpy_of_homolysis_kj_per_mol": 379.8}
{"bond": "C-N", "radicals_formed": "[NH2] (amino radical) + [CH2]CC(=O)Nc1cccc(C=O)c1", "enthalpy_of_homolysis_kj_per_mol": 372.5}
{"bond": "C-N", "radicals_formed": "NCC[C]=O + [NH]c1cccc(C=O)c1", "enthalpy_of_homolysis_kj_per_mol": 363.6}
{"bond": "C-C", "radicals_formed": "[CH2]N + [CH2]C(=O)Nc1cccc(C=O)c1", "enthalpy_of_homolysis_kj_per_mol": 344.4}

## NC(O)CC(F)(F)F

{"bond": "C-F", "radicals_formed": "NC(O)C[C](F)F + [F] (fluorine atom)", "enthalpy_of_homolysis_kj_per_mol": 532.7}
{"bond": "O-H", "radicals_formed": "NC([O])CC(F)(F)F + [H] (hydrogen atom)", "enthalpy_of_homolysis_kj_per_mol": 449.6}
{"bond": "C-H", "radicals_formed": "NC(O)[CH]C(F)(F)F + [H] (hydrogen atom)", "enthalpy_of_homolysis_kj_per_mol": 433.6}
{"bond": "N-H", "radicals_formed": "[NH]C(O)CC(F)(F)F + [H] (hydrogen atom)", "enthalpy_of_homolysis_kj_per_mol": 429.0}
{"bond": "C-C", "radicals_formed": "[CH2]C(N)O + F[C](F)F", "enthalpy_of_homolysis_kj_per_mol": 423.6}
{"bond": "C-H", "radicals_formed": "N[C](O)CC(F)(F)F + [H] (hydrogen atom)", "enthalpy_of_homolysis_kj_per_mol": 392.8}
{"bond": "C-O", "radicals_formed": "N[CH]CC(F)(F)F + [OH] (hydroxyl radical)", "enthalpy_of_homolysis_kj_per_mol": 388.4}
{"bond": "C-C", "radicals_formed": "N[CH]O + [CH2]C(F)(F)F", "enthalpy_of_homolysis_kj_per_mol": 373.2}
{"bond": "C-N", "radicals_formed": "[NH2] (amino radical) + O[CH]CC(F)(F)F", "enthalpy_of_homolysis_kj_per_mol": 369.9}

## CCc1nn[nH]n1

{"bond": "C-C", "radicals_formed": "[CH2]C (ethyl radical) + [c]1nn[nH]n1", "enthalpy_of_homolysis_kj_per_mol": 478.4}
{"bond": "N-H", "radicals_formed": "CCC1=N[N]N=N1 + [H] (hydrogen atom)", "enthalpy_of_homolysis_kj_per_mol": 457.0}
{"bond": "C-H", "radicals_formed": "[CH2]Cc1nn[nH]n1 + [H] (hydrogen atom)", "enthalpy_of_homolysis_kj_per_mol": 428.0}
{"bond": "C-H", "radicals_formed": "C[CH]c1nn[nH]n1 + [H] (hydrogen atom)", "enthalpy_of_homolysis_kj_per_mol": 379.5}
{"bond": "C-C", "radicals_formed": "[CH3] (methyl radical) + [CH2]c1nn[nH]n1", "enthalpy_of_homolysis_kj_per_mol": 342.4}

## CC(=O)NCNCC(=O)O

{"bond": "N-H", "radicals_formed": "CC(=O)[N]CNCC(=O)O + [H] (hydrogen atom)", "enthalpy_of_homolysis_kj_per_mol": 456.9}
{"bond": "C-O", "radicals_formed": "CC(=O)NCNC[C]=O + [OH] (hydroxyl radical)", "enthalpy_of_homolysis_kj_per_mol": 456.1}
{"bond": "N-H", "radicals_formed": "CC(=O)NC[N]CC(=O)O + [H] (hydrogen atom)", "enthalpy_of_homolysis_kj_per_mol": 415.1}
{"bond": "C-H", "radicals_formed": "[CH2]C(=O)NCNCC(=O)O + [H] (hydrogen atom)", "enthalpy_of_homolysis_kj_per_mol": 413.4}
{"bond": "C-N", "radicals_formed": "C[C]=O (acetyl radical) + [NH]CNCC(=O)O", "enthalpy_of_homolysis_kj_per_mol": 413.0}
{"bond": "C-H", "radicals_formed": "CC(=O)N[CH]NCC(=O)O + [H] (hydrogen atom)", "enthalpy_of_homolysis_kj_per_mol": 392.9}
{"bond": "C-N", "radicals_formed": "CC([NH])=O + [CH2]NCC(=O)O", "enthalpy_of_homolysis_kj_per_mol": 386.7}
{"bond": "C-C", "radicals_formed": "[CH3] (methyl radical) + O=[C]NCNCC(=O)O", "enthalpy_of_homolysis_kj_per_mol": 370.1}
{"bond": "C-N", "radicals_formed": "CC(=O)NC[NH] + [CH2]C(=O)O", "enthalpy_of_homolysis_kj_per_mol": 339.4}
{"bond": "C-N", "radicals_formed": "[CH2]NC(C)=O + [NH]CC(=O)O", "enthalpy_of_homolysis_kj_per_mol": 338.0}
{"bond": "C-H", "radicals_formed": "CC(=O)NCN[CH]C(=O)O + [H] (hydrogen atom)", "enthalpy_of_homolysis_kj_per_mol": 332.5}

## CCc1ccc(CC)s1

{"bond": "C-H", "radicals_formed": "CCc1[c]cc(CC)s1 + [H] (hydrogen atom)", "enthalpy_of_homolysis_kj_per_mol": 481.2}
{"bond": "C-C", "radicals_formed": "[CH2]C (ethyl radical) + CCc1cc[c]s1", "enthalpy_of_homolysis_kj_per_mol": 447.8}
{"bond": "C-H", "radicals_formed": "[CH2]Cc1ccc(CC)s1 + [H] (hydrogen atom)", "enthalpy_of_homolysis_kj_per_mol": 425.3}
{"bond": "C-H", "radicals_formed": "C[CH]c1ccc(CC)s1 + [H] (hydrogen atom)", "enthalpy_of_homolysis_kj_per_mol": 350.8}
{"bond": "C-C", "radicals_formed": "[CH3] (methyl radical) + [CH2]c1ccc(CC)s1", "enthalpy_of_homolysis_kj_per_mol": 311.4}